Acidities (calculated, gas phase, 298.15 K, machine-learned potential, ±0.02 eV)

NC(=O)CCCC1CC1:

ion formed: atom; deprotonation enthalpy (eV)
[NH-]C(=O)CCCC1CC1: N; 15.585
NC(=O)[CH-]CCC1CC1: C; 16.213

NC(=O)CCCCCO:

[NH-]C(=O)CCCCCO: N; 15.209
NC(=O)[CH-]CCCCO: C; 15.669

NC(=O)CCCCCl:

[NH-]C(=O)CCCCCl: N; 15.414
NC(=O)[CH-]CCCCl: C; 15.905

NC(=O)CCCCF:

[NH-]C(=O)CCCCF: N; 15.450
NC(=O)[CH-]CCCF: C; 16.108

NC(=O)CCCS:

NC(=O)CCC[S-]: S; 14.712
[NH-]C(=O)CCCS: N; 15.292
NC(=O)[CH-]CCS: C; 15.875

NC(=O)CCC[N+](=O)[O-]:

NC(=O)CC[CH-][N+](=O)[O-]: C; 14.818
[NH-]C(=O)CCC[N+](=O)[O-]: N; 15.253
NC(=O)[CH-]CC[N+](=O)[O-]: C; 15.697

NCCCC(=O)O:

NCCCC(=O)[O-]: O; 14.862
NCC[CH-]C(=O)O: C; 15.893

NCCCC=O:

NCC[CH-]C=O: C; 15.592

NCCCCC(N)=O:

[NH-]C(=O)CCCCN: N; 15.426
NCCC[CH-]C(N)=O: C; 15.963

NCCCCC1CC1:

[NH-]CCCCC1CC1: N; 17.111

NCCCCC1CCC1:

[NH-]CCCCC1CCC1: N; 17.139

NCCCCCCl:

[NH-]CCCCCCl: N; 16.957